Computed enthalpies of isomers (isolated molecules, 298.15 K, from a machine-learned potential, ±0.009 eV)

C2H4FN

isomer: relative enthalpy (eV)
N/C=C/F: 0.147
N/C=C\F: 0.000

C7H15NO2Si

C[Si](C)(C)[C@@H]1C(=O)N[C@@H]1CO: 0.071
C[Si](C)(C)[C@@H]1C(=O)N[C@H]1CO: 0.000

C10H8FN

N#C[C@@H]1C[C@@H]1c1ccc(F)cc1: 0.017
N#C[C@@H]1C[C@H]1c1ccc(F)cc1: 0.000